Calculated isomers (gas phase, 298.15 K)

C10H12FNO (±0.6 kcal/mol)

isomer: ΔH relative to the lowest isomer listed (kcal/mol)
OCC[C@@H]1CN1c1ccc(F)cc1: 0.0
COC[C@@H]1CN1c1ccc(F)cc1: 11.8

C11H17F3O3 (±0.7 kcal/mol)

CCO[C@@H]1C[C@@H](OC(F)(F)F)[C@@H]2OCCC[C@H]21: 0.0
FC(F)(F)O[C@@H]1CC[C@@H]2OCCCOC[C@@H]2C1: 1.1
CCCO[C@@]12CO[C@@H]1CC[C@H](OC(F)(F)F)C2: 14.3
CCO[C@@]12CCCC[C@@H](O)[C@@H]1[C@@H]2OC(F)(F)F: 15.8

C8H12N2O3 (±0.2 kcal/mol)

C=COC(=O)[C@@H]1C[C@@H](/C=N/O)CN1: 0.0
C=COC(=O)[C@@H]1C[C@H](/C=N/O)CN1: 0.0
C=COC(=O)[C@@H]1C[C@@H](/C=N\O)CN1: 0.0
C=COC(=O)[C@@H]1C[C@H](/C=N\O)CN1: 0.7

C11H18O (±0.2 kcal/mol)

C1CC1[C@H]1CC[C@H]([C@@H]2CO2)CC1: 0.0
C1CC1[C@H]1CC[C@@H]([C@@H]2CO2)CC1: 1.5

C7H13NO (±0.19 kcal/mol)

CC(=O)/C=N/CC(C)C: 0.0
CC(=O)/C=N\CC(C)C: 6.2

C14H25BrN2O3 (±0.3 kcal/mol)

CCC[C@@H](C)N(O)[C@@]1(Br)C[C@H]2COC[C@@H]2C[C@@H]1/C=N/O: 0.0
CCC[C@@H](C)N(O)[C@@]1(Br)C[C@H]2COC[C@H]2C[C@H]1/C=N/O: 0.5
CCC[C@@H](C)N(O)[C@@]1(Br)C[C@@H]2COC[C@@H]2C[C@@H]1/C=N\O: 0.8
CCC[C@@H](C)N(O)[C@@]1(Br)C[C@@H]2COC[C@@H]2C[C@@H]1/C=N/O: 2.1

C9H10O3 (±0.2 kcal/mol)

C=C[C@@H](C#CC)O/C=C/C(=O)O: 0.0
C=C[C@@H](C#CC)O/C=C\C(=O)O: 3.8

C5H11O4P (±0.2 kcal/mol)

COP(=O)(/C=C\CO)OC: 0.0
COP(=O)(/C=C/CO)OC: 1.8